Dissociation curves of C=CCC=S and O, S···H, calculated (isolated molecules, molecules kept rigid in the shapes that they have in contact, zero with the same shapes far apart, ±0.4 kJ/mol)

| distance (Å) | interaction energy (kJ/mol) |
| --- | --- |
| 2.07 | -10.8 |
| 2.27 | -19.6 |
| 2.47 | -21.6 |
| 2.67 | -20.5 |
| 2.87 | -18.1 |
| 3.17 | -14.0 |
| 3.47 | -10.4 |
| 3.97 | -6.2 |
| 4.47 | -3.7 |
| 5.47 | -1.5 |
| 6.47 | -0.7 |
| 8.47 | -0.3 |